Distorted molecules: computed forces (eV/Å, ±0.009) and positions (Å); atoms in the order of the SMILES, hydrogens last

## O/C(=C/F)CF

Energy above the relaxed shape: 0.74 eV

10
forces, positions
O -0.06 -0.31 -0.08 -1.12 -0.84 -0.91
C -0.35 -0.44 -0.22 -0.29 0.04 -0.27
C -5.85 -6.33 -3.86 -0.50 1.35 -0.40
F 6.68 7.37 4.44 0.24 2.13 0.09
C -0.10 0.09 -0.13 0.84 -0.55 0.49
F 0.03 -0.03 0.06 0.33 -1.57 1.30
H -0.04 0.05 -0.03 -1.18 -1.63 -0.36
H -0.37 -0.34 -0.24 -1.31 1.79 -0.96
H 0.02 -0.04 0.03 1.57 -1.01 -0.18
H 0.04 -0.02 0.02 1.33 0.19 1.12

## COC(=O)/C=C\C=C\N

Energy above the relaxed shape: 1.47 eV

18
forces, positions
C 3.12 -0.01 -0.19 0.21 3.70 -0.68
O -0.21 0.28 0.07 0.72 2.43 -1.17
C 4.10 0.23 -3.79 0.22 1.32 -0.50
O -2.93 -0.19 3.16 -0.53 1.44 0.37
C -0.20 5.42 -1.21 0.92 0.09 -1.08
C -3.64 -1.04 4.74 0.67 -1.08 -0.64
C 3.40 -5.25 -3.92 -0.22 -1.44 0.52
C 1.90 2.93 -2.15 -0.34 -2.80 0.79
N -4.09 -3.61 2.91 -0.99 -3.26 1.84
H -2.55 0.27 -0.64 -0.81 3.70 -0.76
H -0.87 -1.37 0.86 0.73 4.53 -1.27
H 0.36 0.15 -0.11 0.40 3.79 0.39
H -0.21 -0.17 0.39 1.57 0.30 -1.93
H 1.95 -3.59 -1.83 1.12 -1.83 -1.08
H -2.26 3.14 2.29 -0.73 -0.77 1.03
H -0.49 0.74 0.17 0.25 -3.57 0.25
H 1.52 -0.99 -1.07 -1.72 -2.66 2.32
H 1.10 3.07 0.33 -1.36 -4.30 1.76